## Isomers, calculated (isolated molecules, 298.15 K)

### C9H14O3 (±0.9 kJ/mol)

isomer	enthalpy above the lowest of these (kJ/mol)
COC(=O)[C@@H]1C[C@H](C2CC2)CO1	1.4
COC(=O)[C@@H]1C[C@@H](C2CC2)CO1	0.0

### C9H11BO2 (±2 kJ/mol)

isomer	enthalpy above the lowest of these (kJ/mol)
C#CC/C=C/C=C/C=C/B(O)O	273.4
C#CC[C@H]1C=C[C@@H](B(O)O)C=C1	216.8
OB(O)c1cccc(C2CC2)c1	44.0
OB(O)c1ccc(C2CC2)cc1	43.2
OB(O)[C@@H]1C[C@@H]1c1ccccc1	43.0
C=CCc1cccc(B(O)O)c1	22.3
OB(O)C/C=C/c1ccccc1	11.5
C=Cc1cccc(CB(O)O)c1	8.6
C=C(C)c1ccc(B(O)O)cc1	4.6
Cc1cccc(/C=C/B(O)O)c1	0.0

### C13H19BN4O4S (±4 kJ/mol)

isomer	enthalpy above the lowest of these (kJ/mol)
CO[C@@H]1C[C@@]2(B(O)O)CN[C@@H](SCc3cc(C=O)ncn3)[C@H]2N1	146.2
CS(=O)(=O)CN(B(O)O)c1cccc(CCCc2nc[nH]n2)c1	0.0

### C10H21N (±0.9 kJ/mol)

isomer	enthalpy above the lowest of these (kJ/mol)
CC(C)[C@@H]1CCC[C@@H](CN)C1	5.9
CC(C)[C@@H]1CCC[C@H](CN)C1	0.0

### C17H20N3O2P (±1.4 kJ/mol)

isomer	enthalpy above the lowest of these (kJ/mol)
CP(C)O[C@@H]1[C@@H](C#N)[C@@H](C#Cc2cnco2)[C@H]2N[C@H]3CCC[C@@]321	9.6
CP(C)O[C@@H]1[C@@H](C#N)[C@H](C#Cc2cnco2)[C@@H]2N[C@@H]3CCC[C@@]132	2.7
CP(C)O[C@@H]1[C@@H](C#N)[C@H](C#Cc2cnco2)[C@H]2N[C@H]3CCC[C@]321	0.0

### C8H9NO4S (±3 kJ/mol)

isomer	enthalpy above the lowest of these (kJ/mol)
COC(=O)c1cc(S(C)(=O)=O)ccn1	28.3
CC(=O)Oc1ccc(S(C)(=O)=O)nc1	18.0
COC(=O)c1ccc(S(C)(=O)=O)nc1	17.3
CC(=O)Oc1cc(S(C)(=O)=O)ccn1	1.9
CC(=O)Oc1ccc(S(C)(=O)=O)cn1	0.0

### C4H6ClNOS (±0.8 kJ/mol)

isomer	enthalpy above the lowest of these (kJ/mol)
C[S@@](=O)/N=C\C=C/Cl	20.5
C[S@@](=O)/N=C\C=C\Cl	19.4
C[S@@](=O)/N=C/C=C\Cl	2.8
C[S@@](=O)/N=C/C=C/Cl	0.0

### C13H14O (±1 kJ/mol)

isomer	enthalpy above the lowest of these (kJ/mol)
C=C/C=C\C(=C)c1ccc(OC)cc1	8.7
C=C/C=C/C(=C)c1ccc(OC)cc1	0.0